Reaction enthalpies from bond strengths, calculated (isolated molecules, 298.15 K, bond dissociation enthalpies in kcal/mol, ±0.6 kcal/mol)

CN(CNc1nnon1)CC(C)(C)C + ClCl → Cl + CN(CNc1nnon1)CC(C)(C)CCl: ΔH -30.4 kcal/mol
  broken: H-C in CN(CNc1nnon1)CC(C)(C)C 102.1, Cl-Cl in ClCl 57.8
  formed: H-Cl in Cl 103.0, C-Cl in CN(CNc1nnon1)CC(C)(C)CCl 87.3

CN(CO)c1cnc[nH]1 + CCl → CN(C)CO + Clc1cnc[nH]1: ΔH 7.1 kcal/mol
  broken: N-C in CN(CO)c1cnc[nH]1 103.7, C-Cl in CCl 83.6
  formed: N-C in CN(C)CO 79.3, C-Cl in Clc1cnc[nH]1 100.9